# Computed conformers (isolated molecules, atoms numbered as in the SMILES, hydrogens last, from a machine-learned potential, ±0.1 kcal/mol)

## CC(=O)CNS(=O)(=O)c1cccc(NC(C)=O)c1

conformer	shape	energy above the lowest (kcal/mol)
1	C1-C2-C4-N5 174°; C2-C4-N5-S6 -102°; C4-N5-S6-O7 -50°; N5-S6-C9-C10 92°; C12-C13-N14-C15 -147°	0.00
2	C1-C2-C4-N5 166°; C2-C4-N5-S6 -100°; C4-N5-S6-O7 169°; N5-S6-C9-C10 -98°; C12-C13-N14-C15 3°	1.49
3	C1-C2-C4-N5 -167°; C2-C4-N5-S6 99°; C4-N5-S6-O7 -169°; N5-S6-C9-C10 99°; C12-C13-N14-C15 1°	1.50
4	C1-C2-C4-N5 174°; C2-C4-N5-S6 150°; C4-N5-S6-O7 -158°; N5-S6-C9-C10 70°; C12-C13-N14-C15 -5°	3.27

## COC(=O)[C@@]1(/C=N/O)CCC[C@@H](Cl)SCC1

conformer	shape	energy above the lowest (kcal/mol)
1	C1-O2-C3-O4 0°; O2-C3-C5-C6 -37°; C3-C5-C6-N7 -104°; C6-N7-O8-H21 180°	0.00
2	C1-O2-C3-O4 0°; O2-C3-C5-C6 -94°; C3-C5-C6-N7 124°; C6-N7-O8-H21 180°	0.24
3	C1-O2-C3-O4 1°; O2-C3-C5-C6 59°; C3-C5-C6-N7 118°; C6-N7-O8-H21 179°	0.54
4	C1-O2-C3-O4 -1°; O2-C3-C5-C6 170°; C3-C5-C6-N7 132°; C6-N7-O8-H21 179°	1.12

## COC(=O)[C@@]1(/C=N\O)CCC[C@@H](Cl)SCC1

conformer	shape	energy above the lowest (kcal/mol)
1	C1-O2-C3-O4 -3°; O2-C3-C5-C6 -40°; C3-C5-C6-N7 -56°; C6-N7-O8-H21 177°	0.00
2	C1-O2-C3-O4 -3°; O2-C3-C5-C6 -47°; C3-C5-C6-N7 -48°; C6-N7-O8-H21 178°	0.96
3	C1-O2-C3-O4 -4°; O2-C3-C5-C6 -45°; C3-C5-C6-N7 -49°; C6-N7-O8-H21 178°	1.12
4	C1-O2-C3-O4 2°; O2-C3-C5-C6 148°; C3-C5-C6-N7 -60°; C6-N7-O8-H21 174°	1.30
5	C1-O2-C3-O4 3°; O2-C3-C5-C6 50°; C3-C5-C6-N7 48°; C6-N7-O8-H21 -178°	1.32

## COC(=O)[C@@]1(/C=N\O)CCC[C@H](Cl)SCC1

conformer	shape	energy above the lowest (kcal/mol)
1	C1-O2-C3-O4 2°; O2-C3-C5-C6 42°; C3-C5-C6-N7 56°; C6-N7-O8-H21 -178°	0.00
2	C1-O2-C3-O4 -3°; O2-C3-C5-C6 -45°; C3-C5-C6-N7 -50°; C6-N7-O8-H21 178°	0.08
3	C1-O2-C3-O4 -1°; O2-C3-C5-C6 -145°; C3-C5-C6-N7 60°; C6-N7-O8-H21 -175°	0.98
4	C1-O2-C3-O4 3°; O2-C3-C5-C6 43°; C3-C5-C6-N7 50°; C6-N7-O8-H21 -178°	1.54
5	C1-O2-C3-O4 4°; O2-C3-C5-C6 43°; C3-C5-C6-N7 50°; C6-N7-O8-H21 -178°	1.63

## C=C[C@@H](C#CC)S/C=C/c1ccc(C)cc1

conformer	shape	energy above the lowest (kcal/mol)
1	C1-C2-C3-C4 -7°; C2-C3-S7-C8 -68°; C3-S7-C8-C9 -145°; C8-C9-C10-C11 -171°	0.00
2	C1-C2-C3-C4 -7°; C2-C3-S7-C8 -68°; C3-S7-C8-C9 -150°; C8-C9-C10-C11 -2°	0.10
3	C1-C2-C3-C4 -6°; C2-C3-S7-C8 -67°; C3-S7-C8-C9 144°; C8-C9-C10-C11 -17°	0.11
4	C1-C2-C3-C4 129°; C2-C3-S7-C8 64°; C3-S7-C8-C9 146°; C8-C9-C10-C11 -9°	0.64
5	C1-C2-C3-C4 -3°; C2-C3-S7-C8 170°; C3-S7-C8-C9 148°; C8-C9-C10-C11 -5°	1.26

## C=C[C@@H](C#CC)S/C=C\c1ccc(C)cc1

conformer	shape	energy above the lowest (kcal/mol)
1	C1-C2-C3-C4 -5°; C2-C3-S7-C8 -65°; C3-S7-C8-C9 166°; C8-C9-C10-C11 23°	0.00
2	C1-C2-C3-C4 -5°; C2-C3-S7-C8 -67°; C3-S7-C8-C9 -168°; C8-C9-C10-C11 160°	0.02
3	C1-C2-C3-C4 -6°; C2-C3-S7-C8 170°; C3-S7-C8-C9 -163°; C8-C9-C10-C11 -26°	0.83
4	C1-C2-C3-C4 126°; C2-C3-S7-C8 64°; C3-S7-C8-C9 -169°; C8-C9-C10-C11 159°	0.86
5	C1-C2-C3-C4 -4°; C2-C3-S7-C8 170°; C3-S7-C8-C9 174°; C8-C9-C10-C11 15°	0.98